Reaction energies (calculated, isolated molecules, 298.15 K, from a machine-learned potential, ±3 kJ/mol)

reaction: type, ΔH (kJ/mol), Gibbs energy of reaction (kJ/mol)
C=CCC(=O)CC(=O)O + Cl -> CC(Cl)CC(=O)CC(=O)O: addition of hydrogen chloride to the C=C bond, -75.7, -31.4